**Geometry and vibrations of Fc1ccc(C[P@H]Oc2ccccc2)cc1, C13H12FOP (computed, isolated molecules, Å, at the energy minimum)**

28
Fc1ccc(C[P@H]Oc2ccccc2)cc1
F -0.1283 -0.4055 4.2427
C 0.5106 -0.5635 3.0712
C 0.0736 -1.5400 2.1965
C 0.7434 -1.6944 0.9881
C 1.8341 -0.8897 0.6603
C 2.4834 -1.0070 -0.6867
P 1.7841 0.2637 -1.8312
O 0.2714 -0.3761 -2.0599
C -0.8468 0.3274 -1.6673
C -1.9661 0.2298 -2.4863
C -3.1382 0.8800 -2.1242
C -3.1945 1.6294 -0.9530
C -2.0699 1.7175 -0.1421
C -0.8914 1.0642 -0.4893
C 2.2434 0.0862 1.5702
C 1.5871 0.2564 2.7833
H -0.7733 -2.1562 2.4587
H 0.4051 -2.4424 0.2840
H 2.3359 -2.0014 -1.1059
H 3.5573 -0.8138 -0.6277
H 2.3455 -0.2893 -3.0064
H -1.9004 -0.3531 -3.3934
H -4.0075 0.8041 -2.7618
H -4.1073 2.1354 -0.6740
H -2.1053 2.2886 0.7749
H -0.0247 1.1194 0.1549
H 3.0812 0.7264 1.3265
H 1.8978 1.0039 3.4978

Frequencies (harmonic, cm-1): 18, 36, 46, 58, 86, 142, 168, 237, 266, 323, 372, 391, 419, 420, 426, 466, 497, 531, 548, 620, 644, 671, 702, 724, 730, 753, 770, 816, 830, 836, 849, 856, 876, 912, 929, 958, 974, 979, 981, 999, 1019, 1035, 1045, 1098, 1099, 1137, 1170, 1177, 1189, 1207, 1256, 1261, 1266, 1317, 1319, 1336, 1352, 1447, 1457, 1488, 1529, 1551, 1638, 1642, 1646, 1659, 2379, 3041, 3109, 3180, 3183, 3187, 3190, 3198, 3206, 3213, 3215, 3216
Zero-point energy: 565 kJ/mol
Entropy at 298.15 K (vibrations below 60 cm^-1 counted as 60): 498.6 J/(mol K)
Rotational constants (GHz): 0.638, 0.373, 0.267